Distorted molecules: calculated forces (eV/Å, ±0.009) and positions (Å); atoms in the order of the SMILES, hydrogens last

# CSC1=CCC[C@@H]1S

Energy above the relaxed shape: 11.821 eV

{"atoms": ["C", "S", "C", "C", "C", "C", "C", "S", "H", "H", "H", "H", "H", "H", "H", "H", "H", "H"],
 "forces": [[-1.104, -1.51, -3.029], [-4.47, 2.716, 4.832], [2.967, -6.259, -1.839], [9.163, 13.033, -18.447], [-8.905, 0.301, -2.804], [-21.912, -7.314, 6.593], [10.751, -13.858, 21.407], [0.573, -0.351, 3.947], [0.135, 0.203, 0.102], [0.985, -0.859, 0.246], [0.271, 1.929, 1.128], [-7.924, -6.492, 14.242], [1.82, -0.511, -0.438], [4.525, 0.513, 3.691], [19.724, 6.498, -7.004], [1.08, -0.852, -0.111], [-6.842, 11.816, -18.98], [-0.834, 0.997, -3.538]],
 "positions": [[-2.243, 1.83, -0.101], [-1.65, 0.678, 1.097], [-0.485, -0.201, 0.513], [-0.098, -1.623, 1.066], [1.404, -1.888, 0.203], [1.279, -0.852, -0.984], [0.219, 0.321, -0.705], [1.444, 1.707, -0.157], [-1.467, 2.478, -0.489], [-3.147, 2.427, 0.184], [-2.555, 1.08, -0.957], [-0.505, -1.909, 1.746], [1.003, -2.87, -0.03], [1.999, -1.698, 0.938], [2.02, -0.632, -1.229], [0.643, -1.297, -1.769], [0.059, 0.77, -1.352], [1.772, 1.21, 1.39]]}

Bond to hydrogen, length, relaxed length, force on H away from its neighbour:
C1–H9 1.083 1.087 0.182
C1–H10 1.120 1.087 -1.190
C1–H11 1.180 1.086 -2.116
C4–H12 0.843 1.082 17.526
C5–H13 1.086 1.089 -0.116
C5–H14 0.965 1.094 5.705
C6–H15 0.811 1.087 21.904
C6–H16 1.104 1.090 -0.200
C7–H17 0.804 1.090 23.245
S8–H18 1.658 1.338 -3.766

# O[C@@H]1N[C@@H]1C1CCC1

Energy above the relaxed shape: 6.864 eV

{"atoms": ["O", "C", "N", "C", "C", "C", "C", "C", "H", "H", "H", "H", "H", "H", "H", "H", "H", "H", "H"],
 "forces": [[-7.83, 4.099, 5.388], [-0.9, -2.612, 2.55], [2.296, 1.202, -2.091], [-0.435, -2.923, -2.339], [-11.396, 0.077, 6.561], [-1.144, -6.027, 4.832], [5.365, -1.302, -9.656], [5.779, -7.524, 5.702], [7.455, -2.891, -7.096], [-0.324, 1.251, -0.022], [1.092, 0.598, 3.423], [-0.066, 0.975, -2.708], [3.24, 0.775, 0.444], [1.036, 0.107, -1.135], [0.667, 3.617, -0.883], [1.641, 1.634, 3.332], [-2.695, -0.24, 0.57], [4.383, 3.718, 1.302], [-8.162, 5.467, -8.173]],
 "positions": [[-1.026, 2.537, 0.159], [-0.936, 1.746, 1.219], [0.338, 1.258, 1.539], [-0.587, 0.271, 1.205], [-0.236, -0.481, -0.285], [0.6, -1.637, -0.226], [0.865, -1.271, -1.552], [0.356, 0.161, -1.423], [-0.443, 2.279, -0.373], [-1.619, 1.863, 2.036], [0.577, 1.11, 2.441], [-0.85, -0.382, 2.171], [-1.458, -0.834, -0.564], [1.244, -1.53, 0.663], [0.18, -2.85, 0.015], [0.254, -1.885, -2.535], [2.042, -1.296, -1.909], [0.965, 0.729, -0.919], [-0.254, 0.533, -1.939]]}

Bond to hydrogen, length, relaxed length, force on H away from its neighbour:
O1–H9 0.830 0.960 10.679
C2–H10 1.071 1.081 0.326
N3–H11 0.945 1.011 3.451
C4–H12 1.195 1.085 -2.707
C5–H13 1.302 1.092 -3.346
C6–H14 1.103 1.090 -0.300
C6–H15 1.306 1.087 -3.737
C7–H16 1.310 1.088 -4.031
C7–H17 1.230 1.087 -2.739
C8–H18 0.973 1.090 5.586
C8–H19 0.881 1.088 12.742

# CC(=O)O[SiH2]OCO

Energy above the relaxed shape: 0.211 eV

{"atoms": ["C", "C", "O", "O", "Si", "O", "C", "O", "H", "H", "H", "H", "H", "H", "H", "H"],
 "forces": [[0.05, 1.743, -0.36], [-1.762, -0.968, -0.333], [1.213, -1.301, 0.221], [0.75, 1.817, 0.228], [0.433, 0.134, 0.061], [-0.265, 0.508, 0.88], [-0.001, 0.339, -3.077], [-0.566, -0.958, 1.178], [-0.325, -1.154, -0.185], [-0.044, -0.273, 0.189], [0.031, 0.116, 0.229], [0.005, 0.046, -0.265], [-0.063, -0.198, -0.096], [0.277, -0.133, 0.84], [-0.208, 0.041, 0.607], [0.474, 0.239, -0.119]],
 "positions": [[-2.776, -0.013, -0.096], [-1.31, -0.063, 0.163], [-0.736, -1.113, 0.229], [-0.734, 1.085, 0.266], [0.881, 1.24, 0.722], [1.887, 0.748, -0.457], [2.154, -0.594, -0.801], [2.132, -1.472, 0.212], [-3.189, -0.974, -0.191], [-2.932, 0.58, -1.009], [-3.295, 0.526, 0.687], [1.017, 0.539, 2.017], [1.069, 2.692, 0.867], [1.438, -0.826, -1.634], [3.143, -0.602, -1.289], [1.204, -1.715, 0.395]]}

Bond to hydrogen, length, relaxed length, force on H away from its neighbour:
C1–H9 1.050 1.083 1.200
C1–H10 1.100 1.088 -0.298
C1–H11 1.083 1.088 0.208
Si5–H12 1.479 1.466 -0.253
Si5–H13 1.471 1.460 -0.213
C7–H14 1.123 1.092 -0.772
C7–H15 1.103 1.085 -0.455
O8–H16 0.977 0.966 -0.532

# Cc1ccc([C@@H](Br)CC#N)cc1

Energy above the relaxed shape: 1.052 eV

{"atoms": ["C", "C", "C", "C", "C", "C", "Br", "C", "C", "N", "C", "C", "H", "H", "H", "H", "H", "H", "H", "H", "H", "H"],
 "forces": [[-0.554, 1.209, 3.787], [-1.86, 1.248, 0.165], [3.401, -2.972, -1.612], [-1.362, 0.754, 1.762], [0.371, 1.013, -1.541], [1.271, -1.145, 2.642], [-0.305, -0.319, -0.374], [-1.591, 0.542, -1.08], [-0.77, -5.315, -3.949], [1.118, 5.252, 4.375], [1.946, -1.727, -0.995], [-0.22, -1.726, 2.216], [1.355, 0.223, -0.82], [0.251, -0.93, -1.129], [-1.175, -0.284, -1.428], [-1.883, 1.878, 0.609], [0.757, 0.078, -1.378], [0.111, -0.128, -0.608], [0.081, -0.227, 0.273], [0.208, 0.254, -0.191], [-2.226, 1.83, 0.895], [1.075, 0.491, -1.618]],
 "positions": [[-0.672, 2.753, -2.184], [-0.483, 1.545, -1.291], [-1.383, 1.349, -0.193], [-1.24, 0.156, 0.526], [-0.259, -0.787, 0.254], [-0.13, -1.975, 1.065], [-0.375, -3.639, 0.126], [1.308, -2.134, 1.769], [1.515, -0.959, 2.602], [1.719, -0.15, 3.327], [0.6, -0.53, -0.817], [0.466, 0.62, -1.606], [0.223, 3.139, -2.562], [-1.059, 3.581, -1.494], [-1.381, 2.58, -2.923], [-2.128, 2.008, 0.011], [-1.889, 0.005, 1.448], [-0.85, -1.959, 1.903], [2.048, -2.156, 0.969], [1.298, -3.048, 2.371], [1.468, -1.311, -1.127], [1.158, 0.747, -2.361]]}

Bond to hydrogen, length, relaxed length, force on H away from its neighbour:
C1–H13 1.045 1.088 1.539
C1–H14 1.145 1.089 -1.437
C1–H15 1.039 1.091 1.865
C3–H16 1.015 1.083 2.723
C4–H17 1.138 1.083 -1.559
C6–H18 1.105 1.086 -0.535
C8–H19 1.090 1.089 -0.141
C8–H20 1.094 1.089 -0.319
C11–H21 1.208 1.083 -3.012
C12–H22 1.032 1.082 1.965

# NC(=O)[C@@H]1C(=O)N[C@@H]1Br

Energy above the relaxed shape: 0.818 eV

{"atoms": ["N", "C", "O", "C", "C", "O", "N", "C", "Br", "H", "H", "H", "H", "H"],
 "forces": [[4.414, 4.555, -0.397], [-6.215, 2.409, 1.378], [2.687, -4.778, -0.954], [0.189, -1.303, -0.215], [0.84, -2.613, 1.586], [0.215, 2.149, -0.976], [-1.996, 0.028, 2.905], [-0.101, 0.798, -1.598], [0.023, -0.141, 0.16], [-0.953, 0.03, 0.089], [-0.291, -1.39, 0.044], [-0.205, -0.167, -0.649], [0.548, -0.122, -1.621], [0.846, 0.545, 0.248]],
 "positions": [[1.753, 0.797, -0.804], [1.257, -0.384, -0.786], [1.746, -1.399, -1.025], [-0.279, -0.244, -0.499], [-0.922, 1.027, 0.103], [-0.819, 2.2, 0.079], [-1.541, 0.233, 1.021], [-0.939, -1.032, 0.723], [0.321, -1.625, 2.047], [2.768, 0.838, -0.994], [1.33, 1.725, -0.651], [-0.785, -0.532, -1.4], [-1.966, 0.481, 1.953], [-1.663, -1.847, 0.496]]}

Bond to hydrogen, length, relaxed length, force on H away from its neighbour:
N1–H10 1.033 1.004 -0.951
N1–H11 1.031 1.008 -1.125
C4–H12 1.073 1.089 0.687
N7–H13 1.054 1.008 -1.683
C8–H14 1.114 1.081 -1.000

# C[C@@H]1C[C@H]1/C=C\CF

Energy above the relaxed shape: 0.517 eV

{"atoms": ["C", "C", "C", "C", "C", "C", "C", "F", "H", "H", "H", "H", "H", "H", "H", "H", "H", "H", "H"],
 "forces": [[0.033, 0.013, -0.012], [0.006, -0.004, -0.01], [0.023, 0.005, 0.008], [-0.032, -0.02, -0.007], [0.093, 0.007, 0.024], [-0.198, -0.191, 0.041], [-1.834, -2.638, -0.055], [-0.276, 0.007, -0.19], [-0.003, -0.004, 0.002], [0.0, 0.0, 0.002], [-0.024, -0.008, 0.009], [0.0, 0.0, 0.003], [-0.009, -0.003, -0.006], [-0.004, 0.009, -0.006], [0.004, -0.002, 0.007], [-0.014, 0.012, 0.012], [0.014, 0.008, 0.026], [-0.114, -0.225, 0.005], [2.337, 3.038, 0.146]],
 "positions": [[2.528, -0.887, 0.088], [1.489, -0.136, -0.696], [1.285, 1.325, -0.456], [0.237, 0.333, 0.006], [-1.036, 0.294, -0.732], [-2.265, 0.016, -0.288], [-2.721, -0.34, 1.088], [-1.684, -0.676, 1.943], [2.596, -0.493, 1.102], [2.284, -1.947, 0.156], [3.513, -0.792, -0.372], [1.343, -0.469, -1.716], [1.887, 1.797, 0.307], [1.032, 1.956, -1.295], [0.195, 0.14, 1.065], [-0.949, 0.53, -1.789], [-3.08, 0.055, -1.002], [-3.259, 0.494, 1.545], [-3.53, -1.369, 1.037]]}

Bond to hydrogen, length, relaxed length, force on H away from its neighbour:
C1–H9 1.090 1.090 0.000
C1–H10 1.090 1.090 0.000
C1–H11 1.091 1.091 -0.026
C2–H12 1.083 1.083 -0.003
C3–H13 1.080 1.080 -0.011
C3–H14 1.080 1.080 0.011
C4–H15 1.077 1.077 0.007
C5–H16 1.087 1.087 -0.010
C6–H17 1.084 1.084 -0.027
C7–H18 1.093 1.093 -0.114
C7–H19 1.310 1.091 -3.835

# CC(=O)O/N=C\C=C\c1ccc(N)cc1

Energy above the relaxed shape: 0.444 eV

{"atoms": ["C", "C", "O", "O", "N", "C", "C", "C", "C", "C", "C", "C", "N", "C", "C", "H", "H", "H", "H", "H", "H", "H", "H", "H", "H", "H", "H"],
 "forces": [[0.014, -0.01, -0.041], [0.414, 0.166, -0.093], [0.04, 0.009, -0.082], [0.135, -0.028, -0.879], [-1.074, 0.423, 9.402], [0.534, -0.481, -7.584], [-0.096, -0.099, -0.653], [-0.035, -0.008, 0.185], [0.002, -0.003, -0.075], [0.003, -0.005, 0.028], [-0.019, 0.006, 0.009], [0.013, 0.005, -0.023], [-0.023, -0.016, 0.025], [-0.004, -0.012, -0.007], [-0.016, 0.006, 0.039], [0.022, 0.011, 0.011], [-0.01, -0.013, -0.015], [-0.006, 0.014, -0.016], [0.086, 0.022, -0.21], [0.006, 0.004, 0.024], [-0.011, -0.002, 0.004], [0.005, 0.004, -0.02], [0.0, -0.006, -0.001], [0.005, 0.013, -0.018], [0.021, 0.0, -0.005], [-0.006, 0.001, -0.003], [0.0, -0.002, -0.002]],
 "positions": [[0.97, 0.972, 5.64], [-0.076, 0.377, 4.748], [-1.132, -0.054, 5.113], [0.184, 0.322, 3.405], [1.466, 0.832, 2.948], [1.605, 0.783, 1.775], [0.677, 0.299, 0.78], [1.009, 0.326, -0.526], [0.19, -0.114, -1.645], [-1.097, -0.645, -1.49], [-1.841, -1.045, -2.583], [-1.328, -0.926, -3.88], [-2.059, -1.38, -4.971], [-0.044, -0.403, -4.047], [0.696, -0.007, -2.944], [0.594, 0.935, 6.656], [1.902, 0.419, 5.554], [1.181, 1.996, 5.345], [2.567, 1.162, 1.449], [-0.276, -0.074, 1.121], [1.988, 0.717, -0.791], [-1.526, -0.747, -0.502], [-2.833, -1.454, -2.439], [-1.808, -0.971, -5.854], [-3.056, -1.407, -4.835], [0.373, -0.312, -5.041], [1.688, 0.4, -3.092]]}

Bond to hydrogen, length, relaxed length, force on H away from its neighbour:
C1–H16 1.084 1.084 0.002
C1–H17 1.087 1.087 -0.001
C1–H18 1.086 1.086 0.016
C6–H19 1.084 1.084 0.147
C7–H20 1.079 1.079 0.001
C8–H21 1.087 1.087 -0.012
C10–H22 1.082 1.082 -0.021
C11–H23 1.083 1.083 0.002
N13–H24 1.005 1.005 0.022
N13–H25 1.007 1.007 -0.021
C14–H26 1.082 1.082 0.001
C15–H27 1.082 1.082 0.000

# C=CCCOC(=O)OCBr

Energy above the relaxed shape: 0.635 eV

{"atoms": ["C", "C", "C", "C", "O", "C", "O", "O", "C", "Br", "H", "H", "H", "H", "H", "H", "H", "H", "H"],
 "forces": [[1.639, -3.195, -1.083], [0.29, 3.163, 0.43], [-0.352, 2.341, 0.94], [0.136, -2.362, -0.385], [1.134, -0.428, -0.476], [-2.413, 2.022, 1.779], [1.234, -0.918, -0.881], [1.792, -0.911, -0.884], [-1.786, 1.405, 0.391], [0.296, -0.314, 0.166], [-0.441, 0.86, 0.427], [-2.093, -0.444, 0.191], [0.82, -0.474, -0.172], [0.423, -0.675, -0.1], [-0.398, -0.471, -0.805], [-0.439, 0.712, 1.125], [0.274, 0.577, -0.004], [0.068, -0.806, -0.715], [-0.183, -0.08, 0.055]],
 "positions": [[0.361, 2.163, -1.339], [-0.006, 0.873, -1.716], [-1.397, 0.326, -1.629], [-1.483, -0.856, -0.742], [-1.139, -0.562, 0.628], [0.156, -0.838, 0.955], [0.967, -1.393, 0.317], [0.32, -0.276, 2.211], [1.659, -0.584, 2.75], [1.538, -2.284, 3.609], [-0.358, 2.741, -0.827], [1.455, 2.505, -1.459], [0.671, 0.262, -2.257], [-2.082, 1.148, -1.303], [-1.695, 0.063, -2.617], [-0.816, -1.641, -1.219], [-2.475, -1.336, -0.698], [1.803, 0.201, 3.528], [2.423, -0.596, 1.978]]}

Bond to hydrogen, length, relaxed length, force on H away from its neighbour:
C1–H11 1.055 1.081 0.979
C1–H12 1.152 1.081 -2.138
C2–H13 1.060 1.084 0.884
C3–H14 1.119 1.090 -0.784
C3–H15 1.065 1.093 0.975
C4–H16 1.135 1.087 -1.223
C4–H17 1.103 1.086 -0.498
C9–H18 1.115 1.081 -1.058
C9–H19 1.086 1.082 -0.167